Computed positions (Å) and forces (meV/Å, ±9), distorted molecules. Atoms in the order of the SMILES, hydrogens last

# C=C[C@@H](CCl)O/C=C/NC(C)=O

Energy above the relaxed shape: 7616 meV

atom	x (Å)	y (Å)	z (Å)	Fx (meV/Å)	Fy (meV/Å)	Fz (meV/Å)
C1	1.096	0.516	2.472	-2242	-1981	12099
C2	1.681	-0.083	1.616	6650	-3674	-7240
C3	2.081	0.522	0.186	-8416	-2066	2720
C4	3.416	0.719	0.091	7226	6368	1378
Cl5	3.849	1.569	-1.573	-274	-921	1676
O6	1.751	-0.503	-0.652	3051	-2906	-3113
C7	0.595	-0.890	-1.156	-3359	6315	6102
C8	-0.499	-0.182	-0.536	-397	-8771	-9969
N9	-1.852	-0.678	-1.049	8624	3863	5168
C10	-2.889	-0.255	-0.513	-5418	1748	2268
C11	-4.075	-0.656	-1.315	-4648	6645	10311
O12	-3.001	0.459	0.494	606	-406	-701
H13	0.671	1.347	2.387	-3592	6967	-693
H14	1.082	0.084	3.705	-218	1125	-3865
H15	2.192	-0.955	1.967	442	-817	-871
H16	1.308	1.332	-0.045	1631	-86	437
H17	3.821	1.506	1.009	-1600	-1368	-2690
H18	4.199	0.044	0.324	-124	-1771	-664
H19	0.699	-1.517	-1.947	-323	-1784	-2067
H20	-0.583	0.336	0.251	-138	3817	5706
H21	-1.880	-1.181	-1.786	-86	-4011	-6030
H22	-4.576	0.344	-1.435	232	-1281	-1111
H23	-4.086	-1.369	-1.912	196	-5789	-5979
H24	-4.882	-1.039	-0.327	2177	784	-2872

# C/N=C/CC(F)(F)F

Energy above the relaxed shape: 279 meV

atom	x (Å)	y (Å)	z (Å)	Fx (meV/Å)	Fy (meV/Å)	Fz (meV/Å)
C1	1.554	-1.755	0.973	1177	187	1817
N2	0.776	-0.532	1.088	-1557	333	-1875
C3	-0.125	-0.347	0.160	2335	-2177	465
C4	-0.961	0.851	0.120	-1244	-265	1374
C5	-0.913	1.560	-1.177	230	33	312
F6	0.313	1.968	-1.472	638	-61	-374
F7	-1.674	2.619	-1.150	-947	1550	177
F8	-1.377	0.812	-2.160	104	-831	-876
H9	2.652	-1.469	0.947	-1277	-352	-154
H10	1.303	-2.409	0.142	-98	18	-133
H11	1.426	-2.290	1.960	135	284	-1131
H12	-0.229	-1.127	-0.662	-75	934	822
H13	-2.030	0.548	0.263	765	357	-36
H14	-0.655	1.505	0.947	-186	-10	-389

# CC(=O)C/C=C/C=C/C=C/C(C)(C)C

Energy above the relaxed shape: 7476 meV

atom	x (Å)	y (Å)	z (Å)	Fx (meV/Å)	Fy (meV/Å)	Fz (meV/Å)
C1	-1.688	1.563	-5.263	2978	-4355	2605
C2	-3.021	1.849	-4.721	8502	-10138	6689
O3	-3.673	2.581	-5.175	-10016	11481	-7269
C4	-3.489	1.128	-3.490	4259	-5378	764
C5	-2.536	1.256	-2.179	-10333	10624	-10009
C6	-1.939	0.372	-1.669	5274	-10394	2620
C7	-1.180	0.664	-0.580	5816	-4748	5159
C8	-0.303	-0.411	0.029	-4211	4660	-2001
C9	0.455	-0.204	1.178	1008	1914	414
C10	1.260	-1.109	1.681	758	-4041	1574
C11	2.238	-1.236	2.959	-9309	7657	-691
C12	2.182	0.270	3.609	-1331	1310	-6046
C13	3.492	-1.364	2.477	6991	-5018	3242
C14	1.560	-2.051	3.981	2392	-521	2659
H15	-1.460	2.059	-6.120	106	1031	-2821
H16	-1.340	0.376	-5.289	-1243	3008	-171
H17	-0.937	1.959	-4.566	-212	-74	288
H18	-3.261	-0.112	-3.746	-1501	3194	438
H19	-4.485	1.431	-3.375	-1476	-81	672
H20	-2.699	2.327	-2.063	1108	-134	1675
H21	-1.893	-0.686	-2.139	-237	1727	1009
H22	-1.142	1.644	-0.140	-30	245	10
H23	-0.388	-1.407	-0.281	-203	-1225	-978
H24	0.548	0.784	1.538	-226	1183	418
H25	1.024	-2.110	1.240	759	370	248
H26	1.189	0.646	3.864	87	-512	328
H27	2.856	0.292	4.356	2159	374	2706
H28	2.524	1.120	2.708	-588	-2427	2536
H29	3.912	-0.671	1.854	363	1656	-1888
H30	4.239	-1.370	3.414	-1169	205	-1547
H31	3.645	-2.409	2.189	302	121	-923
H32	1.489	-3.041	3.701	230	-2472	-728
H33	0.578	-1.895	4.433	181	1292	-640
H34	2.341	-1.997	4.811	-1185	-533	-344

# C=CCC(O)(O)C=C

Energy above the relaxed shape: 1823 meV

atom	x (Å)	y (Å)	z (Å)	Fx (meV/Å)	Fy (meV/Å)	Fz (meV/Å)
C1	-0.612	2.753	-0.458	-3231	2309	-663
C2	-0.697	1.585	-1.070	-684	-991	155
C3	0.323	0.557	-0.801	1245	-2025	-2355
C4	-0.120	-0.606	0.121	-2440	963	-3817
O5	-1.291	-1.242	-0.625	3249	5685	-3120
O6	-0.545	-0.131	1.289	2803	-4022	2951
C7	0.888	-1.612	0.170	3403	-3746	4763
C8	1.412	-2.037	1.449	1081	-2648	-8941
H9	0.188	3.042	0.170	748	104	404
H10	-1.485	3.529	-0.573	1903	-1504	207
H11	-1.577	1.241	-1.650	638	599	347
H12	1.236	0.986	-0.375	-194	-57	-13
H13	0.622	0.021	-1.802	-405	1076	1690
H14	-1.589	-1.892	-0.128	-2038	-4751	3775
H15	-1.069	0.567	1.153	-3038	4145	-864
H16	1.188	-2.197	-0.717	-396	843	434
H17	1.094	-1.587	2.236	-1757	2692	5064
H18	2.113	-2.921	1.496	-887	1327	-16

# N=C(CC1CCC1)C(F)(F)F

Energy above the relaxed shape: 10971 meV

atom	x (Å)	y (Å)	z (Å)	Fx (meV/Å)	Fy (meV/Å)	Fz (meV/Å)
N1	0.132	0.021	2.497	-26923	-24254	33872
C2	0.708	0.420	1.823	24514	20493	-37354
C3	1.088	-0.012	0.455	-2081	-8779	-3549
C4	-0.035	-0.212	-0.731	-973	7852	1525
C5	-1.446	-0.622	-0.437	4539	-9291	-403
C6	-1.425	-1.179	-1.870	-2671	2204	-4003
C7	0.000	-0.915	-2.022	5804	-2795	-280
C8	0.900	1.849	1.625	124	5433	4530
F9	2.143	2.013	1.416	4168	761	883
F10	0.402	2.718	0.794	-2503	-490	-1335
F11	0.478	2.409	2.933	1157	-275	-1647
H12	-0.111	0.270	3.380	-1464	1416	2269
H13	1.964	0.273	0.015	2084	1388	-751
H14	1.242	-1.248	0.449	85	2611	748
H15	-0.473	0.820	-1.141	2024	-566	844
H16	-2.211	-0.038	-0.289	-3677	3010	1943
H17	-1.281	-1.691	0.094	-1408	2457	171
H18	-1.704	-2.184	-2.180	-601	193	443
H19	-1.901	-0.381	-2.599	120	-1713	1287
H20	0.648	-1.819	-1.887	-806	-288	262
H21	0.617	-0.550	-2.891	-1510	632	546

# C#C/C=N\C(C)=O

Energy above the relaxed shape: 188 meV

atom	x (Å)	y (Å)	z (Å)	Fx (meV/Å)	Fy (meV/Å)	Fz (meV/Å)
C1	-1.321	1.068	1.911	-744	2733	1212
C2	-1.023	0.035	1.431	792	-3043	-1134
C3	-0.662	-1.250	0.879	547	2265	-2326
N4	-0.200	-1.368	-0.327	-497	-1124	1969
C5	-0.040	-0.269	-1.147	2221	648	128
C6	1.385	0.314	-1.172	-411	-895	451
O7	-0.900	0.144	-1.849	-1560	502	-974
H8	-1.584	2.011	2.322	-15	7	4
H9	-0.792	-2.075	1.493	-123	-1611	836
H10	1.424	1.085	-1.917	-14	256	-315
H11	1.586	0.746	-0.189	144	-107	-56
H12	2.125	-0.476	-1.391	-343	369	205

# CO/C=N\OC(=O)CP(C)C

Energy above the relaxed shape: 1971 meV

atom	x (Å)	y (Å)	z (Å)	Fx (meV/Å)	Fy (meV/Å)	Fz (meV/Å)
C1	-1.259	-3.656	-1.703	-1466	3383	-3877
O2	-0.785	-2.325	-1.432	437	160	32
C3	0.549	-2.249	-1.360	1481	384	357
N4	1.272	-1.172	-1.176	-2793	-867	-483
O5	0.265	-0.045	-1.139	3084	-102	815
C6	0.970	1.085	-0.666	5358	-2313	42
O7	2.261	1.083	-0.367	-7016	332	-1372
C8	-0.030	2.120	-0.590	2886	2852	2901
P9	-0.627	2.342	1.202	-1346	748	-1248
C10	0.843	2.740	2.100	3546	-1119	-5023
C11	-0.863	0.640	1.663	-914	-2219	1992
H12	-2.332	-3.561	-1.859	-35	-20	608
H13	-1.006	-4.246	-0.951	1017	-2925	3004
H14	-0.918	-3.926	-2.699	524	-534	192
H15	1.140	-3.202	-1.419	-615	980	-1
H16	-0.867	1.987	-1.131	-2637	-878	-1973
H17	0.413	3.095	-0.854	-114	-331	120
H18	1.188	3.728	1.789	8	-61	356
H19	1.709	1.980	1.879	-1381	1340	-9
H20	0.725	2.640	3.066	-995	52	5046
H21	-1.615	0.066	1.013	1148	937	940
H22	-1.265	0.638	2.775	600	-20	-2168
H23	0.110	0.088	1.716	-777	219	-252

# C=CC[C@@H]1C[C@@H]1/C=C/[N+](=O)[O-]

Energy above the relaxed shape: 1439 meV

atom	x (Å)	y (Å)	z (Å)	Fx (meV/Å)	Fy (meV/Å)	Fz (meV/Å)
C1	-2.288	0.021	0.932	-4921	-538	-1582
C2	-1.528	0.828	1.549	2479	2271	1416
C3	-0.095	0.629	1.767	2248	-1066	2096
C4	0.489	-0.779	1.406	-1567	2706	461
C5	1.895	-0.894	1.028	-313	4255	-1085
C6	0.849	-1.019	-0.003	-1880	-2157	-3575
C7	0.631	-0.005	-1.086	1085	1586	1833
C8	0.215	-0.171	-2.320	155	-3263	-1016
N9	0.185	0.905	-3.269	-3677	-7469	-3467
O10	0.305	1.967	-2.916	1681	7934	2037
O11	-0.273	0.538	-4.407	1275	606	1217
H12	-2.002	-0.848	0.451	762	-1645	-563
H13	-3.370	0.282	0.805	1084	-306	98
H14	-1.864	1.779	1.904	-528	316	275
H15	0.122	0.736	2.893	-350	47	-1383
H16	0.496	1.448	1.317	-188	-462	16
H17	0.024	-1.595	1.903	-243	-462	386
H18	2.392	-1.709	1.288	2249	-3243	1006
H19	2.457	0.061	0.943	-261	-920	359
H20	0.561	-2.055	-0.410	788	1450	833
H21	0.886	1.056	-0.868	-109	-800	103
H22	-0.041	-1.151	-2.793	233	1159	535